# Computed reaction enthalpies from bond strengths (gas phase, 298.15 K, bond dissociation enthalpies in kcal/mol, machine-learned potential, ±0.5 kcal/mol)

CS(=O)c1ccc(N)cc1 + CCl → C + CS(=O)c1ccc(N)c(Cl)c1
Broken: H-C in CS(=O)c1ccc(N)cc1 113.2, C-Cl in CCl 83.6
Formed: H-C in C 104.7, C-Cl in CS(=O)c1ccc(N)c(Cl)c1 98.0
ΔH = 196.8 - 202.7 = -5.9 kcal/mol